## Geometry and vibrations (calculated, isolated molecules, Å, at the energy minimum)

### O=C(O)N(c1ccncc1)[C@H]1CO1, C8H8N2O3

Harmonic vibrations (cm^-1): 39, 62, 84, 93, 128, 197, 273, 341, 389, 394, 413, 482, 534, 554, 617, 650, 676, 738, 759, 775, 831, 842, 879, 901, 981, 982, 1005, 1010, 1080, 1088, 1101, 1104, 1145, 1169, 1181, 1232, 1238, 1256, 1297, 1352, 1368, 1433, 1441, 1469, 1536, 1540, 1615, 1641, 1802, 3121, 3179, 3182, 3211, 3212, 3219, 3228, 3806
Zero-point energy: 99.9 kcal/mol
Entropy at 298.15 K (vibrations below 60 cm^-1 counted as 60): 439.0 J/(mol K)
Rotational constants (GHz): 1.222, 0.694, 0.515

21
O=C(O)N(c1ccncc1)[C@H]1CO1 C8H8N2O3
O -0.02 1.16 3.15
C -0.18 0.35 2.26
O -0.67 -0.88 2.46
N 0.10 0.57 0.94
C -0.15 -0.41 -0.07
C -1.17 -0.23 -0.99
C -1.34 -1.19 -1.97
N -0.60 -2.29 -2.08
C 0.38 -2.45 -1.17
C 0.64 -1.54 -0.16
C 0.56 1.87 0.58
C 1.13 2.15 -0.74
O -0.20 2.59 -0.38
H -0.84 -0.94 3.41
H -1.80 0.65 -0.94
H -2.13 -1.08 -2.71
H 0.97 -3.35 -1.27
H 1.44 -1.71 0.55
H 0.86 2.43 1.45
H 1.16 1.36 -1.48
H 1.86 2.94 -0.84

### O=C(O)N(c1ccncc1)c1ccco1, C10H8N2O3

Harmonic vibrations (cm^-1): 36, 60, 74, 82, 91, 165, 243, 318, 333, 386, 392, 450, 456, 540, 552, 609, 615, 673, 710, 717, 747, 754, 780, 830, 836, 867, 887, 898, 903, 977, 982, 1004, 1010, 1028, 1057, 1094, 1105, 1124, 1189, 1198, 1247, 1254, 1261, 1283, 1338, 1373, 1418, 1433, 1452, 1535, 1543, 1616, 1638, 1663, 1815, 3177, 3179, 3210, 3259, 3264, 3276, 3294, 3805
Zero-point energy: 107.4 kcal/mol
Entropy at 298.15 K (vibrations below 60 cm^-1 counted as 60): 461.2 J/(mol K)
Rotational constants (GHz): 0.976, 0.505, 0.363

23
O=C(O)N(c1ccncc1)c1ccco1 C10H8N2O3
O -0.20 0.05 -3.05
C 0.19 0.69 -2.11
O 0.73 1.92 -2.21
N 0.15 0.29 -0.78
C -0.40 -0.96 -0.39
C -0.39 -2.08 -1.21
C -0.91 -3.27 -0.70
N -1.44 -3.41 0.51
C -1.44 -2.32 1.28
C -0.95 -1.08 0.89
C 0.53 1.19 0.22
C 1.65 1.28 0.97
C 1.44 2.38 1.86
C 0.21 2.87 1.56
O -0.37 2.15 0.57
H 0.71 2.12 -3.16
H 0.01 -2.05 -2.21
H -0.91 -4.15 -1.32
H -1.87 -2.43 2.27
H -0.99 -0.24 1.56
H 2.51 0.64 0.90
H 2.11 2.76 2.60
H -0.38 3.68 1.95

### O=C(O)NCCl, C2H4ClNO2

Harmonic vibrations (cm^-1): 72, 93, 286, 368, 506, 534, 564, 653, 708, 790, 890, 1052, 1168, 1201, 1282, 1336, 1374, 1485, 1568, 1830, 3129, 3205, 3644, 3814
Zero-point energy: 45.1 kcal/mol
Entropy at 298.15 K (vibrations below 60 cm^-1 counted as 60): 338.1 J/(mol K)
Rotational constants (GHz): 6.681, 1.497, 1.433

10
O=C(O)NCCl C2H4ClNO2
O -0.01 0.85 1.57
C 0.22 0.94 0.39
O 0.86 1.98 -0.18
N -0.14 0.03 -0.57
C -0.61 -1.25 -0.17
Cl 0.73 -2.44 0.08
H 1.06 2.59 0.53
H 0.27 0.14 -1.48
H -1.13 -1.16 0.77
H -1.24 -1.68 -0.94

### O=C(O)Nc1ccco1, C5H5NO3

Harmonic vibrations (cm^-1): 64, 85, 163, 297, 363, 405, 441, 526, 605, 641, 661, 723, 776, 804, 810, 875, 897, 978, 1016, 1048, 1099, 1174, 1178, 1260, 1266, 1354, 1428, 1563, 1597, 1667, 1822, 3266, 3302, 3306, 3658, 3817
Zero-point energy: 64.2 kcal/mol
Entropy at 298.15 K (vibrations below 60 cm^-1 counted as 60): 366.6 J/(mol K)
Rotational constants (GHz): 5.148, 1.011, 0.845

14
O=C(O)Nc1ccco1 C5H5NO3
O -0.85 -1.95 -1.25
C -1.57 -1.34 -0.50
O -2.87 -1.63 -0.27
N -1.20 -0.26 0.24
C 0.07 0.29 0.22
C 1.21 0.01 -0.45
C 2.15 1.00 0.01
C 1.50 1.78 0.90
O 0.20 1.36 1.04
H -3.06 -2.40 -0.82
H -1.89 0.18 0.83
H 1.36 -0.78 -1.16
H 3.18 1.11 -0.30
H 1.78 2.63 1.49

### O=C(O)Nc1cccs1, C5H5NO2S

Harmonic vibrations (cm^-1): 58, 87, 153, 282, 334, 380, 449, 498, 523, 572, 597, 687, 692, 726, 773, 776, 804, 869, 905, 1041, 1068, 1100, 1173, 1258, 1295, 1340, 1400, 1495, 1548, 1622, 1811, 3210, 3227, 3257, 3651, 3818
Zero-point energy: 62.2 kcal/mol
Entropy at 298.15 K (vibrations below 60 cm^-1 counted as 60): 376.1 J/(mol K)
Rotational constants (GHz): 3.832, 0.936, 0.752

14
O=C(O)Nc1cccs1 C5H5NO2S
O 0.78 -2.54 -0.09
C -0.37 -2.22 0.10
O -1.38 -3.10 0.29
N -0.85 -0.95 0.16
C -0.07 0.19 0.01
C -0.54 1.47 0.07
C 0.49 2.43 -0.13
C 1.71 1.85 -0.33
S 1.63 0.14 -0.28
H -0.98 -3.98 0.24
H -1.83 -0.83 0.33
H -1.58 1.71 0.24
H 0.33 3.50 -0.12
H 2.65 2.33 -0.50

### O=CN(C(=O)O)c1ccc([N+](=O)[O-])cc1, C8H6N2O5

Harmonic vibrations (cm^-1): 38, 56, 65, 81, 121, 171, 237, 239, 295, 340, 358, 421, 423, 477, 495, 532, 539, 631, 650, 704, 734, 768, 780, 812, 843, 855, 868, 878, 982, 994, 1000, 1037, 1043, 1122, 1135, 1195, 1224, 1269, 1322, 1336, 1344, 1387, 1432, 1450, 1499, 1538, 1593, 1649, 1661, 1734, 1869, 3068, 3200, 3225, 3240, 3241, 3339
Zero-point energy: 90.8 kcal/mol
Entropy at 298.15 K (vibrations below 60 cm^-1 counted as 60): 468.4 J/(mol K)
Rotational constants (GHz): 1.706, 0.289, 0.263

21
O=CN(C(=O)O)c1ccc([N+](=O)[O-])cc1 C8H6N2O5
O -0.34 -1.91 -3.42
C -0.44 -1.17 -2.46
N 0.39 -1.17 -1.37
C 1.53 -2.04 -1.23
O 2.22 -1.98 -0.26
O 1.72 -2.86 -2.24
C 0.10 -0.27 -0.30
C -1.16 -0.31 0.30
C -1.48 0.59 1.30
C -0.52 1.50 1.70
N -0.85 2.45 2.77
O 0.02 3.23 3.12
O -1.98 2.41 3.23
C 0.75 1.54 1.14
C 1.06 0.65 0.12
H -1.23 -0.41 -2.39
H 1.01 -2.72 -2.92
H -1.87 -1.06 -0.02
H -2.44 0.58 1.78
H 1.47 2.27 1.49
H 2.03 0.66 -0.34